## Computed proton affinities (isolated molecules, 298.15 K, ±0.02 eV)

### CC(=O)Nc1cccc(N)c1

ion formed: atom, proton affinity (eV)
CC(=[OH+])Nc1cccc(N)c1: O, 9.458
CC(=O)Nc1cccc([NH3+])c1: N, 9.296

### CSCOC(=O)C(O)S(C)(=O)=O

CSCOC(=[OH+])C(O)S(C)(=O)=O: O, 8.603
C[SH+]COC(=O)C(O)S(C)(=O)=O: S, 8.535
CSCOC(=O)C(O)S(C)(=O)=[OH+]: O, 8.429
CSCOC(=O)C([OH2+])S(C)(=O)=O: O, 8.144

### O=[N+]([O-])CCCCCO

O=[N+]([O-])CCCCC[OH2+]: O, 8.766